## Deprotonation enthalpies of NC(=O)CC(=O)NCF (calculated, gas phase, 298.15 K, ±0.02 eV)

{"ion_formed": "NC(=O)CC(=O)[N-]CF", "atom": "N", "deprotonation_enthalpy_ev": 14.772}
{"ion_formed": "NC(=O)[CH-]C(=O)NCF", "atom": "C", "deprotonation_enthalpy_ev": 14.805}
{"ion_formed": "[NH-]C(=O)CC(=O)NCF", "atom": "N", "deprotonation_enthalpy_ev": 14.898}